Calculated conformers (isolated molecules, atoms numbered as in the SMILES, hydrogens last, ±0.4 kJ/mol):

CCOCSc1n[nH]c([Si](C)(C)C)n1:

| conformer | shape | energy above the lowest (kJ/mol) |
| --- | --- | --- |
| 1 | C1-C2-O3-C4 174°; C2-O3-C4-S5 71°; O3-C4-S5-C6 -94°; C4-S5-C6-N7 158°; N8-C9-Si10-C11 -125° | 0.0 |
| 2 | C1-C2-O3-C4 179°; C2-O3-C4-S5 71°; O3-C4-S5-C6 74°; C4-S5-C6-N7 -154°; N8-C9-Si10-C11 -4° | 1.0 |
| 3 | C1-C2-O3-C4 -177°; C2-O3-C4-S5 -71°; O3-C4-S5-C6 98°; C4-S5-C6-N7 8°; N8-C9-Si10-C11 120° | 1.8 |
| 4 | C1-C2-O3-C4 -76°; C2-O3-C4-S5 -73°; O3-C4-S5-C6 101°; C4-S5-C6-N7 -174°; N8-C9-Si10-C11 -1° | 1.8 |
| 5 | C1-C2-O3-C4 -178°; C2-O3-C4-S5 -71°; O3-C4-S5-C6 98°; C4-S5-C6-N7 9°; N8-C9-Si10-C11 130° | 1.9 |

CCOC[Si](C)(C)[C@@]1(NN)CN([P@@](C)CC#N)O[C@@H]1[N+](=O)[O-]:

| conformer | shape | energy above the lowest (kJ/mol) |
| --- | --- | --- |
| 1 | C1-C2-O3-C4 -78°; C2-O3-C4-Si5 174°; O3-C4-Si5-C6 -165°; C4-Si5-C8-N9 78°; Si5-C8-N9-N10 172°; hydrogen bond N9-H···O3 2.19 Å; hydrogen bond N10-H···O22 2.28 Å | 0.0 |
| 2 | C1-C2-O3-C4 -80°; C2-O3-C4-Si5 -173°; O3-C4-Si5-C6 50°; C4-Si5-C8-N9 28°; Si5-C8-N9-N10 -66°; hydrogen bond N10-H···O21 2.27 Å | 6.7 |
| 3 | C1-C2-O3-C4 -178°; C2-O3-C4-Si5 179°; O3-C4-Si5-C6 -179°; C4-Si5-C8-N9 -67°; Si5-C8-N9-N10 167° | 8.5 |
| 4 | C1-C2-O3-C4 179°; C2-O3-C4-Si5 -177°; O3-C4-Si5-C6 -61°; C4-Si5-C8-N9 153°; Si5-C8-N9-N10 62° | 15.1 |

CCOC[Si](C)(C)[C@@]1(NN)CN([P@](C)CC#N)O[C@H]1[N+](=O)[O-]:

| conformer | shape | energy above the lowest (kJ/mol) |
| --- | --- | --- |
| 1 | C1-C2-O3-C4 -179°; C2-O3-C4-Si5 173°; O3-C4-Si5-C6 67°; C4-Si5-C8-N9 71°; Si5-C8-N9-N10 -177°; hydrogen bond N9-H···O3 2.15 Å | 0.0 |
| 2 | C1-C2-O3-C4 -179°; C2-O3-C4-Si5 170°; O3-C4-Si5-C6 154°; C4-Si5-C8-N9 64°; Si5-C8-N9-N10 -66°; hydrogen bond N10-H···O3 2.19 Å | 1.0 |
| 3 | C1-C2-O3-C4 176°; C2-O3-C4-Si5 -178°; O3-C4-Si5-C6 175°; C4-Si5-C8-N9 179°; Si5-C8-N9-N10 78° | 3.1 |
| 4 | C1-C2-O3-C4 75°; C2-O3-C4-Si5 179°; O3-C4-Si5-C6 -161°; C4-Si5-C8-N9 -39°; Si5-C8-N9-N10 -66°; hydrogen bond N10-H···O3 2.29 Å | 21.9 |
| 5 | C1-C2-O3-C4 -179°; C2-O3-C4-Si5 179°; O3-C4-Si5-C6 -37°; C4-Si5-C8-N9 -55°; Si5-C8-N9-N10 79° | 25.2 |

CCOC[Si](C)(C)[C@@]1(OC)CCCC[C@@H]1C#N:

| conformer | shape | energy above the lowest (kJ/mol) |
| --- | --- | --- |
| 1 | C1-C2-O3-C4 -179°; C2-O3-C4-Si5 -177°; O3-C4-Si5-C6 61°; C4-Si5-C8-O9 -168°; Si5-C8-O9-C10 132°; Si5 on C8 axial; O9 on C8 equatorial; C16 on C15 axial | 0.0 |
| 2 | C1-C2-O3-C4 -179°; C2-O3-C4-Si5 180°; O3-C4-Si5-C6 49°; C4-Si5-C8-O9 -71°; Si5-C8-O9-C10 143°; Si5 on C8 axial; O9 on C8 equatorial; C16 on C15 axial | 2.3 |
| 3 | C1-C2-O3-C4 -179°; C2-O3-C4-Si5 176°; O3-C4-Si5-C6 44°; C4-Si5-C8-O9 41°; Si5-C8-O9-C10 143°; Si5 on C8 axial; O9 on C8 equatorial; C16 on C15 axial | 4.2 |
| 4 | C1-C2-O3-C4 -76°; C2-O3-C4-Si5 176°; O3-C4-Si5-C6 -54°; C4-Si5-C8-O9 142°; Si5-C8-O9-C10 76°; Si5 on C8 axial; O9 on C8 equatorial; C16 on C15 axial | 7.3 |
| 5 | C1-C2-O3-C4 73°; C2-O3-C4-Si5 176°; O3-C4-Si5-C6 -59°; C4-Si5-C8-O9 -66°; Si5-C8-O9-C10 143°; Si5 on C8 axial; O9 on C8 equatorial; C16 on C15 axial | 11.2 |

CCOC[Si](C)(C)[C@@]1(OC)CCCC[C@H]1C#N:

| conformer | shape | energy above the lowest (kJ/mol) |
| --- | --- | --- |
| 1 | C1-C2-O3-C4 -77°; C2-O3-C4-Si5 178°; O3-C4-Si5-C6 -171°; C4-Si5-C8-O9 102°; Si5-C8-O9-C10 -71°; Si5 on C8 equatorial; O9 on C8 axial; C16 on C15 axial | 0.0 |
| 2 | C1-C2-O3-C4 179°; C2-O3-C4-Si5 178°; O3-C4-Si5-C6 61°; C4-Si5-C8-O9 -29°; Si5-C8-O9-C10 -68°; Si5 on C8 equatorial; O9 on C8 axial; C16 on C15 axial | 3.3 |
| 3 | C1-C2-O3-C4 176°; C2-O3-C4-Si5 -175°; O3-C4-Si5-C6 -61°; C4-Si5-C8-O9 160°; Si5-C8-O9-C10 65°; Si5 on C8 equatorial; O9 on C8 axial; C16 on C15 axial | 5.5 |
| 4 | C1-C2-O3-C4 -75°; C2-O3-C4-Si5 -170°; O3-C4-Si5-C6 176°; C4-Si5-C8-O9 -44°; Si5-C8-O9-C10 85°; Si5 on C8 equatorial; O9 on C8 axial; C16 on C15 axial | 6.9 |
| 5 | C1-C2-O3-C4 72°; C2-O3-C4-Si5 172°; O3-C4-Si5-C6 171°; C4-Si5-C8-O9 -30°; Si5-C8-O9-C10 -68°; Si5 on C8 equatorial; O9 on C8 axial; C16 on C15 axial | 8.9 |

CCOC[Si](C)(C)[C@@]12C[C@@H](CN)[C@@H](O)C[C@@H]1NCO2:

| conformer | shape | energy above the lowest (kJ/mol) |
| --- | --- | --- |
| 1 | C1-C2-O3-C4 -76°; C2-O3-C4-Si5 179°; O3-C4-Si5-C6 -62°; C4-Si5-C8-C9 173°; C9-C10-C11-N12 -176°; hydrogen bond O14-H···N12 2.01 Å | 0.0 |
| 2 | C1-C2-O3-C4 176°; C2-O3-C4-Si5 -172°; O3-C4-Si5-C6 -174°; C4-Si5-C8-C9 -69°; C9-C10-C11-N12 -63° | 8.4 |
| 3 | C1-C2-O3-C4 -179°; C2-O3-C4-Si5 -177°; O3-C4-Si5-C6 -47°; C4-Si5-C8-C9 -58°; C9-C10-C11-N12 -64°; Si5 on C8 equatorial; O19 on C8 axial; C11 on C10 equatorial; O14 on C13 axial; N17 on C16 equatorial | 10.0 |
| 4 | C1-C2-O3-C4 180°; C2-O3-C4-Si5 177°; O3-C4-Si5-C6 -62°; C4-Si5-C8-C9 174°; C9-C10-C11-N12 58°; hydrogen bond N12-H···O14 2.26 Å | 11.4 |
| 5 | C1-C2-O3-C4 180°; C2-O3-C4-Si5 180°; O3-C4-Si5-C6 -56°; C4-Si5-C8-C9 176°; C9-C10-C11-N12 -60° | 14.6 |